Computed enthalpies of homolysis (gas phase, 298.15 K, machine-learned potential, ±2 kJ/mol)

O=C(OCC(F)(F)F)c1cccc(S)c1:

bond: radicals formed; enthalpy of homolysis (kJ/mol)
- C-O: O=[C]c1cccc(S)c1 + [O]CC(F)(F)F; 420.0
- C-O: [O]C(=O)c1cccc(S)c1 + [CH2]C(F)(F)F; 368.8
- C-C: [CH2]OC(=O)c1cccc(S)c1 + F[C](F)F; 402.6
- C-F: O=C(OC[C](F)F)c1cccc(S)c1 + [F] (fluorine atom); 531.2
- C-C: O=[C]OCC(F)(F)F + Sc1c[c]ccc1; 456.8
- C-S: O=C(OCC(F)(F)F)c1c[c]ccc1 + [SH] (sulfanyl radical); 367.7
- C-H: O=C(O[CH]C(F)(F)F)c1cccc(S)c1 + [H] (hydrogen atom); 417.3
- C-H: O=C(OCC(F)(F)F)c1[c]ccc(S)c1 + [H] (hydrogen atom); 480.0
- C-H: O=C(OCC(F)(F)F)c1c[c]cc(S)c1 + [H] (hydrogen atom); 473.8
- C-H: O=C(OCC(F)(F)F)c1cc[c]c(S)c1 + [H] (hydrogen atom); 475.2
- S-H: O=C(OCC(F)(F)F)c1cccc([S])c1 + [H] (hydrogen atom); 341.0
- C-H: O=C(OCC(F)(F)F)c1[c]c(S)ccc1 + [H] (hydrogen atom); 477.3

O=C(OCC(F)(F)F)c1cccc([N+](=O)[O-])c1:

- C-O: O=[C]c1cccc([N+](=O)[O-])c1 + [O]CC(F)(F)F; 421.0
- C-O: [O]C(=O)c1cccc([N+](=O)[O-])c1 + [CH2]C(F)(F)F; 371.1
- C-C: [CH2]OC(=O)c1cccc([N+](=O)[O-])c1 + F[C](F)F; 400.6
- C-F: O=C(OC[C](F)F)c1cccc([N+](=O)[O-])c1 + [F] (fluorine atom); 530.3
- C-C: O=[C]OCC(F)(F)F + O=[N+]([O-])c1c[c]ccc1; 453.9
- C-H: O=C(O[CH]C(F)(F)F)c1cccc([N+](=O)[O-])c1 + [H] (hydrogen atom); 419.1
- C-H: O=C(OCC(F)(F)F)c1[c]ccc([N+](=O)[O-])c1 + [H] (hydrogen atom); 480.0
- C-H: O=C(OCC(F)(F)F)c1c[c]cc([N+](=O)[O-])c1 + [H] (hydrogen atom); 476.9
- C-H: O=C(OCC(F)(F)F)c1cc[c]c([N+](=O)[O-])c1 + [H] (hydrogen atom); 484.6
- C-H: O=C(OCC(F)(F)F)c1[c]c([N+](=O)[O-])ccc1 + [H] (hydrogen atom); 489.5
- C-N: O=C(OCC(F)(F)F)c1c[c]ccc1 + O=[N+][O-]; 302.2

O=C(OCC(F)(F)F)c1ccccc1:

- C-O: O=[C]c1ccccc1 + [O]CC(F)(F)F; 419.8
- C-O: [O]C(=O)c1ccccc1 + [CH2]C(F)(F)F; 367.9
- C-C: [CH2]OC(=O)c1ccccc1 + F[C](F)F; 403.0
- C-F: O=C(OC[C](F)F)c1ccccc1 + [F] (fluorine atom); 531.1
- C-C: O=[C]OCC(F)(F)F + [c]1ccccc1 (phenyl radical); 458.0
- C-H: O=C(O[CH]C(F)(F)F)c1ccccc1 + [H] (hydrogen atom); 416.8
- C-H: O=C(OCC(F)(F)F)c1[c]cccc1 + [H] (hydrogen atom); 477.0
- C-H: O=C(OCC(F)(F)F)c1c[c]ccc1 + [H] (hydrogen atom); 473.5
- C-H: O=C(OCC(F)(F)F)c1cc[c]cc1 + [H] (hydrogen atom); 472.5

O=C(OCC1CC1)c1cccc(F)c1:

- C-O: O=[C]c1cccc(F)c1 + [O]CC1CC1; 421.2
- C-O: [O]C(=O)c1cccc(F)c1 + [CH2]C1CC1; 367.1
- C-C: [CH2]OC(=O)c1cccc(F)c1 + [CH]1CC1; 413.7
- C-C: O=[C]OCC1CC1 + Fc1c[c]ccc1; 447.9
- C-F: O=C(OCC1CC1)c1c[c]ccc1 + [F] (fluorine atom); 528.8
- C-H: O=C(O[CH]C1CC1)c1cccc(F)c1 + [H] (hydrogen atom); 401.8
- C-H: O=C(OC[C]1CC1)c1cccc(F)c1 + [H] (hydrogen atom); 449.5
- C-H: O=C(OCC1[CH]C1)c1cccc(F)c1 + [H] (hydrogen atom); 456.1
- C-H: O=C(OCC1CC1)c1[c]ccc(F)c1 + [H] (hydrogen atom); 480.1
- C-H: O=C(OCC1CC1)c1c[c]cc(F)c1 + [H] (hydrogen atom); 474.0
- C-H: O=C(OCC1CC1)c1cc[c]c(F)c1 + [H] (hydrogen atom); 482.4
- C-H: O=C(OCC1CC1)c1[c]c(F)ccc1 + [H] (hydrogen atom); 486.5

O=C(OCC1CC1)c1cccc(O)c1:

- C-O: O=[C]c1cccc(O)c1 + [O]CC1CC1; 419.6
- C-O: [O]C(=O)c1cccc(O)c1 + [CH2]C1CC1; 365.2
- C-C: [CH2]OC(=O)c1cccc(O)c1 + [CH]1CC1; 412.8
- C-C: O=[C]OCC1CC1 + Oc1c[c]ccc1; 449.5
- C-O: O=C(OCC1CC1)c1c[c]ccc1 + [OH] (hydroxyl radical); 468.0
- C-H: O=C(O[CH]C1CC1)c1cccc(O)c1 + [H] (hydrogen atom); 403.1
- C-H: O=C(OC[C]1CC1)c1cccc(O)c1 + [H] (hydrogen atom); 449.2
- C-H: O=C(OCC1[CH]C1)c1cccc(O)c1 + [H] (hydrogen atom); 455.7
- C-H: O=C(OCC1CC1)c1[c]ccc(O)c1 + [H] (hydrogen atom); 479.8
- C-H: O=C(OCC1CC1)c1c[c]cc(O)c1 + [H] (hydrogen atom); 472.5
- C-H: O=C(OCC1CC1)c1cc[c]c(O)c1 + [H] (hydrogen atom); 476.3
- O-H: [O]c1cccc(C(=O)OCC2CC2)c1 + [H] (hydrogen atom); 371.3
- C-H: O=C(OCC1CC1)c1[c]c(O)ccc1 + [H] (hydrogen atom); 479.4

O=C(OCC1CC1)c1cccc([N+](=O)[O-])c1:

- C-O: O=[C]c1cccc([N+](=O)[O-])c1 + [O]CC1CC1; 425.1
- C-O: [O]C(=O)c1cccc([N+](=O)[O-])c1 + [CH2]C1CC1; 372.1
- C-C: [CH2]OC(=O)c1cccc([N+](=O)[O-])c1 + [CH]1CC1; 415.3
- C-C: O=[C]OCC1CC1 + O=[N+]([O-])c1c[c]ccc1; 449.2
- C-H: O=C(O[CH]C1CC1)c1cccc([N+](=O)[O-])c1 + [H] (hydrogen atom); 402.0
- C-H: O=C(OC[C]1CC1)c1cccc([N+](=O)[O-])c1 + [H] (hydrogen atom); 450.0
- C-H: O=C(OCC1[CH]C1)c1cccc([N+](=O)[O-])c1 + [H] (hydrogen atom); 456.7
- C-H: O=C(OCC1CC1)c1[c]ccc([N+](=O)[O-])c1 + [H] (hydrogen atom); 480.0
- C-H: O=C(OCC1CC1)c1c[c]cc([N+](=O)[O-])c1 + [H] (hydrogen atom); 476.0
- C-H: O=C(OCC1CC1)c1cc[c]c([N+](=O)[O-])c1 + [H] (hydrogen atom); 484.0
- C-H: O=C(OCC1CC1)c1[c]c([N+](=O)[O-])ccc1 + [H] (hydrogen atom); 487.9
- C-N: O=C(OCC1CC1)c1c[c]ccc1 + O=[N+][O-]; 305.8